**Calculated conformers (gas phase, atoms numbered as in the SMILES, hydrogens last, machine-learned potential, ±0.004 eV)**

C=C(C)[C@@H]1C(=O)NC(=O)[C@H]1C1CCC1:

| conformer | shape | energy above the lowest (eV) |
| --- | --- | --- |
| 1 | C1-C2-C4-C5 -129°; C8-C10-C11-C12 -69° | 0.000 |
| 2 | C1-C2-C4-C5 -134°; C8-C10-C11-C12 48° | 0.002 |
| 3 | C1-C2-C4-C5 96°; C8-C10-C11-C12 -59° | 0.021 |
| 4 | C1-C2-C4-C5 -128°; C8-C10-C11-C12 -172° | 0.026 |
| 5 | C1-C2-C4-C5 106°; C8-C10-C11-C12 62° | 0.035 |

CP(C)NC(N)=S:

| conformer | shape | energy above the lowest (eV) |
| --- | --- | --- |
| 1 | C1-P2-N4-C5 -129°; P2-N4-C5-N6 0°; N4-C5-N6-H15 -1° | 0.000 |
| 2 | C1-P2-N4-C5 84°; P2-N4-C5-N6 178°; N4-C5-N6-H15 -28° | 0.150 |
| 3 | C1-P2-N4-C5 53°; P2-N4-C5-N6 179°; N4-C5-N6-H15 -21° | 0.172 |
| 4 | C1-P2-N4-C5 43°; P2-N4-C5-N6 17°; N4-C5-N6-H15 24° | 0.184 |

16
CP(C)NC(N)=S conformer 1, 0.000 eV
C 0.2862 -0.5937 1.9726
P -0.2756 -0.7326 0.2397
C 1.1176 -1.6940 -0.4473
N 0.1209 0.8343 -0.3362
C -0.7027 1.6953 -1.0104
N -1.9543 1.2638 -1.2435
S -0.1656 3.1877 -1.5052
H 0.2405 -1.5767 2.4412
H 1.3091 -0.2203 2.0342
H -0.3747 0.0785 2.5156
H 1.0920 -2.7013 -0.0315
H 1.0146 -1.7639 -1.5281
H 2.0793 -1.2391 -0.2063
H 1.0404 1.2306 -0.2015
H -2.2619 0.3530 -0.9488
H -2.5657 1.8783 -1.7445

16
CP(C)NC(N)=S conformer 2, 0.150 eV
C -0.2615 -0.9605 1.7558
P 0.4098 -1.1558 0.0626
C -1.1113 -1.7686 -0.7617
N 0.2577 0.4705 -0.5393
C 1.1937 1.4250 -0.3099
N 0.9343 2.6359 -0.8828
S 2.5289 1.1640 0.6358
H -1.2224 -0.4456 1.7573
H -0.3821 -1.9506 2.1973
H 0.4564 -0.4008 2.3518
H -1.9840 -1.1450 -0.5559
H -1.3159 -2.7732 -0.3929
H -0.9533 -1.8337 -1.8370
H -0.6187 0.7737 -0.9386
H 0.3811 2.6672 -1.7220
H 1.6873 3.2975 -0.8205

16
CP(C)NC(N)=S conformer 3, 0.172 eV
C 0.2821 -0.5229 -2.0245
P -0.6080 0.7280 -1.0369
C 0.7730 1.8251 -0.5670
N -0.9759 -0.1047 0.4435
C -0.2230 -0.7982 1.3447
N -0.9361 -1.2837 2.3988
S 1.4040 -1.1006 1.2241
H 0.5741 -0.0399 -2.9583
H 1.1618 -0.9090 -1.5167
H -0.3944 -1.3411 -2.2660
H 1.6189 1.2813 -0.1550
H 1.0785 2.3539 -1.4711
H 0.4208 2.5630 0.1519
H -1.9628 -0.0880 0.6490
H -1.8218 -0.8773 2.6439
H -0.3914 -1.6859 3.1395

16
CP(C)NC(N)=S conformer 4, 0.184 eV
C 1.8352 -0.3606 0.1923
P 0.7531 1.0781 0.5188
C -0.3122 0.3815 1.8446
N -0.2738 1.1254 -0.8693
C -0.9515 0.1784 -1.5917
N -1.1351 -1.0206 -0.9853
S -1.4957 0.4802 -3.1273
H 2.4002 -0.5602 1.1039
H 1.2897 -1.2581 -0.0940
H 2.5404 -0.1044 -0.5958
H -0.5288 -0.6849 1.7657
H 0.2146 0.5318 2.7872
H -1.2439 0.9429 1.8909
H -0.2168 1.9883 -1.3876
H -1.1218 -1.0720 0.0166
H -1.7536 -1.6458 -1.4692

FC(F)[C@@]1(Cl)C[C@@H]2CSCC[C@H]2SCN1:

| conformer | shape | energy above the lowest (eV) |
| --- | --- | --- |
| 1 | F1-C2-C4-Cl5 169°; C6 on C7 equatorial; S13 on C12 equatorial | 0.000 |
| 2 | F1-C2-C4-Cl5 71° | 0.084 |
| 3 | F1-C2-C4-Cl5 168°; C6 on C7 equatorial; S13 on C12 equatorial | 0.112 |
| 4 | F1-C2-C4-Cl5 59°; C6 on C7 equatorial; S13 on C12 equatorial | 0.130 |
| 5 | F1-C2-C4-Cl5 -178° | 0.149 |

FC(F)[C@@]1(Cl)C[C@H]2CSCC[C@H]2SCN1:

| conformer | shape | energy above the lowest (eV) |
| --- | --- | --- |
| 1 | F1-C2-C4-Cl5 -57°; C6 on C7 equatorial; S13 on C12 axial | 0.000 |
| 2 | F1-C2-C4-Cl5 177° | 0.086 |
| 3 | F1-C2-C4-Cl5 168°; C6 on C7 equatorial; S13 on C12 axial | 0.138 |
| 4 | F1-C2-C4-Cl5 63° | 0.166 |
| 5 | F1-C2-C4-Cl5 -174° | 0.191 |

O=C(CF)OC(=O)CCO:

| conformer | shape | energy above the lowest (eV) |
| --- | --- | --- |
| 1 | O1-C2-C3-F4 -156°; O1-C2-O5-C6 -132°; C2-O5-C6-O7 16°; O5-C6-C8-C9 68°; C6-C8-C9-O10 65° | 0.000 |
| 2 | O1-C2-C3-F4 -5°; O1-C2-O5-C6 -32°; C2-O5-C6-O7 -28°; O5-C6-C8-C9 173°; C6-C8-C9-O10 64°; hydrogen bond O10-H···O7 2.24 Å | 0.002 |
| 3 | O1-C2-C3-F4 -11°; O1-C2-O5-C6 -164°; C2-O5-C6-O7 6°; O5-C6-C8-C9 -175°; C6-C8-C9-O10 -64°; hydrogen bond O10-H···O7 2.25 Å | 0.009 |
| 4 | O1-C2-C3-F4 158°; O1-C2-O5-C6 133°; C2-O5-C6-O7 -17°; O5-C6-C8-C9 176°; C6-C8-C9-O10 -180° | 0.043 |
| 5 | O1-C2-C3-F4 165°; O1-C2-O5-C6 -12°; C2-O5-C6-O7 144°; O5-C6-C8-C9 -158°; C6-C8-C9-O10 -67°; hydrogen bond O10-H···O7 2.20 Å | 0.056 |

17
O=C(CF)OC(=O)CCO conformer 1, 0.000 eV
O -0.1713 2.6713 1.8614
C -0.2060 1.5637 1.4302
C -0.5555 0.3668 2.2886
F -0.0339 -0.8020 1.7656
O 0.1574 1.2949 0.1279
C -0.6968 0.5001 -0.6129
O -1.8219 0.2916 -0.2648
C -0.0100 -0.0139 -1.8372
C 1.0931 -1.0094 -1.4750
O 0.5859 -2.1782 -0.8706
H -0.1274 0.5257 3.2742
H -1.6366 0.2732 2.3471
H 0.4320 0.8310 -2.3666
H -0.7563 -0.4934 -2.4639
H 1.5837 -1.3275 -2.3917
H 1.8385 -0.5225 -0.8426
H 0.3250 -1.9715 0.0301

17
O=C(CF)OC(=O)CCO conformer 2, 0.002 eV
O 0.9518 -2.4170 0.4803
C -0.0509 -1.9264 0.8766
C -1.0033 -2.4946 1.8968
F -0.6141 -3.7490 2.2599
O -0.5790 -0.7272 0.4222
C 0.2834 0.2680 -0.0064
O 1.3978 0.3770 0.4081
C -0.3958 1.1774 -0.9843
C 0.4825 2.3644 -1.3400
O 1.6627 1.9699 -2.0046
H -2.0075 -2.5270 1.4755
H -1.0064 -1.8437 2.7718
H -1.3468 1.4951 -0.5533
H -0.6277 0.5907 -1.8749
H 0.7117 2.9367 -0.4375
H -0.0549 3.0165 -2.0246
H 2.1965 1.4892 -1.3656

17
O=C(CF)OC(=O)CCO conformer 3, 0.009 eV
O -3.1334 -1.3098 0.7492
C -2.2829 -0.5093 0.5503
C -2.4599 0.9871 0.7040
F -3.7938 1.2434 0.8515
O -1.0531 -0.9796 0.0787
C 0.0990 -0.2535 0.1032
O 0.2046 0.8253 0.6236
C 1.1994 -0.9968 -0.5929
C 2.5266 -0.2677 -0.4869
O 2.5009 0.9823 -1.1431
H -1.9200 1.3386 1.5788
H -2.0840 1.5088 -0.1739
H 1.2561 -1.9989 -0.1656
H 0.9091 -1.1136 -1.6383
H 2.8048 -0.1533 0.5635
H 3.2969 -0.8587 -0.9764
H 1.9296 1.5557 -0.6258

17
O=C(CF)OC(=O)CCO conformer 4, 0.043 eV
O -0.3598 3.4981 -0.5967
C -0.6583 2.4131 -0.2122
C -1.6301 2.1859 0.9256
F -2.1770 0.9250 0.8842
O -0.1939 1.2823 -0.8538
C 0.3319 0.2862 -0.0675
O 0.6618 0.4773 1.0678
C 0.4575 -0.9880 -0.8366
C 1.1342 -2.0703 -0.0273
O 1.1913 -3.2145 -0.8638
H -1.1028 2.3159 1.8678
H -2.4249 2.9214 0.8306
H 1.0096 -0.7902 -1.7554
H -0.5430 -1.3029 -1.1360
H 2.1333 -1.7450 0.2693
H 0.5615 -2.2688 0.8804
H 1.6088 -3.9255 -0.3764

FC(F)(F)Oc1cc2c(S[C@@H]3CC[C@@H]4COC[C@H]43)cccc2cn1:

| conformer | shape | energy above the lowest (eV) |
| --- | --- | --- |
| 1 | F1-C2-O5-C6 60°; C2-O5-C6-C7 -177°; C8-C9-S10-C11 71°; C9-S10-C11-C12 173° | 0.000 |
| 2 | F1-C2-O5-C6 -67°; C2-O5-C6-C7 -170°; C8-C9-S10-C11 68°; C9-S10-C11-C12 167° | 0.002 |
| 3 | F1-C2-O5-C6 -177°; C2-O5-C6-C7 175°; C8-C9-S10-C11 72°; C9-S10-C11-C12 -180° | 0.003 |
| 4 | F1-C2-O5-C6 -176°; C2-O5-C6-C7 -7°; C8-C9-S10-C11 68°; C9-S10-C11-C12 171° | 0.019 |